**Computed tautomers (gas phase, 298.15 K, from a machine-learned potential, ±0.5 kcal/mol)**

tautomer A              tautomer B              ΔH (A to B) (kcal/mol)  ΔG (A to B) (kcal/mol)
C=C(O)Oc1cocc1C#N       CC(=O)Oc1cocc1C#N       -28.0                   -28.6
C=C(O)Oc1cocc1C(=O)O    CC(=O)Oc1cocc1C(=O)O    -24.8                   -25.8
C=C(O)Oc1cocc1C(C)(C)C  CC(=O)Oc1cocc1C(C)(C)C  -26.1                   -26.4